# Computed conformers (gas phase, atoms numbered as in the SMILES, hydrogens last, from a machine-learned potential, ±0.4 kJ/mol)

## C[C@@H]1[C@@H]2CNC[C@@H]2[C@@H](CSc2nccs2)C[C@@H]1N

conformer: shape, energy above the lowest (kJ/mol)
1: C7-C8-C9-S10 -169°; C8-C9-S10-C11 -95°; C9-S10-C11-N12 -18°; C16-C17-N18-H38 63°; C1 on C2 axial; C4 on C3 equatorial; C6 on C7 axial; C9 on C8 axial; N18 on C17 equatorial, 0.00
2: C7-C8-C9-S10 -171°; C8-C9-S10-C11 76°; C9-S10-C11-N12 9°; C16-C17-N18-H38 -59°; C1 on C2 axial; C4 on C3 equatorial; C6 on C7 axial; C9 on C8 axial; N18 on C17 equatorial, 1.95
3: C7-C8-C9-S10 -175°; C8-C9-S10-C11 75°; C9-S10-C11-N12 8°; C16-C17-N18-H38 177°; C1 on C2 axial; C4 on C3 equatorial; C6 on C7 axial; C9 on C8 axial; N18 on C17 equatorial, 1.98
4: C7-C8-C9-S10 -171°; C8-C9-S10-C11 74°; C9-S10-C11-N12 15°; C16-C17-N18-H38 -63°, 3.34
5: C7-C8-C9-S10 -60°; C8-C9-S10-C11 96°; C9-S10-C11-N12 12°; C16-C17-N18-H38 168°, 3.61

## C[C@@H]1[C@@H]2CNC[C@H]2[C@@H](CSc2nccs2)C[C@H]1N

1: C7-C8-C9-S10 178°; C8-C9-S10-C11 74°; C9-S10-C11-N12 -168°; C16-C17-N18-H38 -173°; C1 on C2 axial; C4 on C3 equatorial; C6 on C7 equatorial; C9 on C8 axial; N18 on C17 axial, 0.00
2: C7-C8-C9-S10 -172°; C8-C9-S10-C11 -104°; C9-S10-C11-N12 107°; C16-C17-N18-H38 -176°; C1 on C2 axial; C4 on C3 equatorial; C6 on C7 equatorial; C9 on C8 axial; N18 on C17 axial, 3.37
3: C7-C8-C9-S10 -89°; C8-C9-S10-C11 -176°; C9-S10-C11-N12 4°; C16-C17-N18-H38 -174°; C1 on C2 axial; C4 on C3 equatorial; C6 on C7 equatorial; C9 on C8 axial; N18 on C17 axial, 4.09
4: C7-C8-C9-S10 170°; C8-C9-S10-C11 73°; C9-S10-C11-N12 12°; C16-C17-N18-H38 -45°; C1 on C2 axial; C4 on C3 equatorial; C6 on C7 equatorial; C9 on C8 axial; N18 on C17 axial, 8.33
5: C7-C8-C9-S10 -178°; C8-C9-S10-C11 76°; C9-S10-C11-N12 9°; C16-C17-N18-H38 -65°, 12.20

## C[C@@H]1[C@H]2CNC[C@@H]2[C@@H](CSc2nccs2)C[C@@H]1N

1: C7-C8-C9-S10 -172°; C8-C9-S10-C11 76°; C9-S10-C11-N12 6°; C16-C17-N18-H38 62°; C1 on C2 equatorial; C4 on C3 equatorial; C6 on C7 equatorial; C9 on C8 equatorial; N18 on C17 axial, 0.00
2: C7-C8-C9-S10 -175°; C8-C9-S10-C11 180°; C9-S10-C11-N12 2°; C16-C17-N18-H38 54°; C1 on C2 equatorial; C4 on C3 equatorial; C6 on C7 equatorial; C9 on C8 equatorial; N18 on C17 axial, 1.84
3: C7-C8-C9-S10 60°; C8-C9-S10-C11 92°; C9-S10-C11-N12 21°; C16-C17-N18-H38 -69°; C1 on C2 equatorial; C4 on C3 equatorial; C6 on C7 equatorial; C9 on C8 equatorial; N18 on C17 axial, 4.60
4: C7-C8-C9-S10 -77°; C8-C9-S10-C11 -76°; C9-S10-C11-N12 174°; C16-C17-N18-H38 53°; C1 on C2 equatorial; C4 on C3 equatorial; C6 on C7 equatorial; C9 on C8 equatorial; N18 on C17 axial, 5.41
5: C7-C8-C9-S10 60°; C8-C9-S10-C11 -178°; C9-S10-C11-N12 1°; C16-C17-N18-H38 -71°; C1 on C2 equatorial; C4 on C3 equatorial; C6 on C7 equatorial; C9 on C8 equatorial; N18 on C17 axial, 7.19